**Conformers, calculated (gas phase, atoms numbered as in the SMILES, hydrogens last, ±0.004 eV)**

CO/C(CN)=N/Cc1ccc(N)cc1:

conformer: shape | relative energy (eV)
1: C1-O2-C3-C4 -177°; O2-C3-C4-N5 -39°; C3-C4-N5-H20 54°; C3-N6-C7-C8 74°; N6-C7-C8-C9 43° | 0.000
2: C1-O2-C3-C4 179°; O2-C3-C4-N5 7°; C3-C4-N5-H20 60°; C3-N6-C7-C8 -171°; N6-C7-C8-C9 154° | 0.018
3: C1-O2-C3-C4 -179°; O2-C3-C4-N5 -48°; C3-C4-N5-H20 174°; C3-N6-C7-C8 73°; N6-C7-C8-C9 32° | 0.021
4: C1-O2-C3-C4 -175°; O2-C3-C4-N5 83°; C3-C4-N5-H20 -170°; C3-N6-C7-C8 73°; N6-C7-C8-C9 42° | 0.030

CO/C(CN)=N/Cc1ccccc1:

1: C1-O2-C3-C4 -175°; O2-C3-C4-N5 78°; C3-C4-N5-H19 -55°; C3-N6-C7-C8 74°; N6-C7-C8-C9 -132° | 0.000
2: C1-O2-C3-C4 -178°; O2-C3-C4-N5 -28°; C3-C4-N5-H19 -61°; C3-N6-C7-C8 74°; N6-C7-C8-C9 -137° | 0.051
3: C1-O2-C3-C4 -179°; O2-C3-C4-N5 -5°; C3-C4-N5-H19 -60°; C3-N6-C7-C8 179°; N6-C7-C8-C9 -17° | 0.058
4: C1-O2-C3-C4 180°; O2-C3-C4-N5 49°; C3-C4-N5-H19 -56°; C3-N6-C7-C8 -75°; N6-C7-C8-C9 147° | 0.071
5: C1-O2-C3-C4 -180°; O2-C3-C4-N5 -52°; C3-C4-N5-H19 54°; C3-N6-C7-C8 -158°; N6-C7-C8-C9 9° | 0.073

CO/C(CN)=N\Cc1ccccc1:

1: C1-O2-C3-C4 0°; O2-C3-C4-N5 -179°; C3-C4-N5-H19 59°; C3-N6-C7-C8 -176°; N6-C7-C8-C9 167° | 0.000
2: C1-O2-C3-C4 2°; O2-C3-C4-N5 -179°; C3-C4-N5-H19 59°; C3-N6-C7-C8 84°; N6-C7-C8-C9 -112° | 0.008
3: C1-O2-C3-C4 8°; O2-C3-C4-N5 71°; C3-C4-N5-H19 -180°; C3-N6-C7-C8 178°; N6-C7-C8-C9 -12° | 0.019
4: C1-O2-C3-C4 -10°; O2-C3-C4-N5 -70°; C3-C4-N5-H19 -61°; C3-N6-C7-C8 87°; N6-C7-C8-C9 73° | 0.026
5: C1-O2-C3-C4 9°; O2-C3-C4-N5 71°; C3-C4-N5-H19 180°; C3-N6-C7-C8 85°; N6-C7-C8-C9 69° | 0.031

CO/C(CNC(C)=O)=N/CC(C)=O:

1: C1-O2-C3-C4 -178°; O2-C3-C4-N5 67°; C3-C4-N5-C6 87°; C4-N5-C6-C7 -175°; C3-N9-C10-C11 -72° | 0.000
2: C1-O2-C3-C4 -180°; O2-C3-C4-N5 116°; C3-C4-N5-C6 170°; C4-N5-C6-C7 -178°; C3-N9-C10-C11 99°; hydrogen bond N5-H···O13 2.03 Å | 0.039

CO/C(CNC(C)=O)=N\CC(C)=O:

1: C1-O2-C3-C4 19°; O2-C3-C4-N5 178°; C3-C4-N5-C6 177°; C4-N5-C6-C7 -177°; C3-N9-C10-C11 71° | 0.000
2: C1-O2-C3-C4 -23°; O2-C3-C4-N5 -177°; C3-C4-N5-C6 -176°; C4-N5-C6-C7 177°; C3-N9-C10-C11 -69° | 0.000
3: C1-O2-C3-C4 0°; O2-C3-C4-N5 180°; C3-C4-N5-C6 179°; C4-N5-C6-C7 -179°; C3-N9-C10-C11 179° | 0.029
4: C1-O2-C3-C4 11°; O2-C3-C4-N5 180°; C3-C4-N5-C6 -179°; C4-N5-C6-C7 179°; C3-N9-C10-C11 -95° | 0.041
5: C1-O2-C3-C4 15°; O2-C3-C4-N5 78°; C3-C4-N5-C6 -126°; C4-N5-C6-C7 178°; C3-N9-C10-C11 -76° | 0.045

CO/C(CNC(C)=O)=N/CC1CC1:

1: C1-O2-C3-C4 -177°; O2-C3-C4-N5 67°; C3-C4-N5-C6 92°; C4-N5-C6-C7 -172°; C3-N9-C10-C11 135° | 0.000
2: C1-O2-C3-C4 177°; O2-C3-C4-N5 -66°; C3-C4-N5-C6 -91°; C4-N5-C6-C7 172°; C3-N9-C10-C11 -135° | 0.000
3: C1-O2-C3-C4 177°; O2-C3-C4-N5 -65°; C3-C4-N5-C6 -93°; C4-N5-C6-C7 172°; C3-N9-C10-C11 89° | 0.049
4: C1-O2-C3-C4 180°; O2-C3-C4-N5 111°; C3-C4-N5-C6 118°; C4-N5-C6-C7 -177°; C3-N9-C10-C11 108° | 0.058
5: C1-O2-C3-C4 180°; O2-C3-C4-N5 3°; C3-C4-N5-C6 178°; C4-N5-C6-C7 -180°; C3-N9-C10-C11 -177° | 0.066